Geometry and vibrations, computed (gas phase, Å, at the energy minimum)

CO[C@H]1CCCc2c(/C=N/c3ccc(N)cc3C(N)=O)ncnc21, C17H19N5O2

43
CO[C@H]1CCCc2c(/C=N/c3ccc(N)cc3C(N)=O)ncnc21 C17H19N5O2
H -4.94 -0.54 1.33
N 1.25 -0.36 -0.28
H -1.22 -1.21 0.95
H 4.80 0.40 -3.06
H -0.60 4.31 2.15
C 4.32 -0.28 -2.38
H 0.69 -3.68 1.14
H -3.45 -0.73 2.26
N 0.20 2.69 1.17
C 1.15 0.86 0.10
N 6.02 -1.95 -2.79
H -3.55 -0.25 -0.75
H -3.97 3.78 0.48
N 1.09 -2.96 0.57
C -3.88 -0.28 1.36
C -1.33 0.89 0.75
C 2.37 -3.14 0.17
C -0.81 3.33 1.75
H 6.65 -1.21 -3.06
H -5.52 3.37 -0.30
C 2.98 -2.05 -0.68
C 3.14 0.10 -1.76
C -4.85 3.13 0.52
C -1.65 -0.49 0.24
H 1.99 1.55 0.04
C 2.46 -0.76 -0.89
H -4.16 1.61 2.40
N -2.06 2.89 1.87
H -3.30 -1.83 -0.03
H 2.71 1.07 -1.98
H -1.14 -0.67 -0.70
C 4.18 -2.41 -1.29
H -5.36 3.30 1.47
C -0.06 1.46 0.69
C 4.86 -1.54 -2.14
O 3.01 -4.14 0.46
H 4.57 -3.40 -1.09
C -2.32 1.68 1.36
H 6.51 -2.71 -2.35
C -3.76 1.23 1.45
H 0.62 -2.09 0.37
C -3.14 -0.76 0.12
O -4.51 1.77 0.37

Frequencies (harmonic, cm-1): 12, 26, 40, 49, 61, 83, 106, 111, 132, 148, 174, 197, 220, 222, 234, 263, 290, 305, 330, 343, 349, 355, 373, 385, 396, 410, 446, 459, 484, 521, 527, 542, 556, 578, 605, 622, 634, 653, 677, 683, 728, 728, 754, 794, 807, 828, 846, 861, 869, 900, 925, 930, 943, 944, 961, 982, 1006, 1022, 1060, 1086, 1091, 1111, 1113, 1144, 1144, 1157, 1171, 1178, 1188, 1200, 1228, 1232, 1243, 1263, 1275, 1292, 1300, 1319, 1338, 1363, 1368, 1382, 1383, 1386, 1386, 1396, 1422, 1470, 1480, 1482, 1482, 1487, 1497, 1504, 1517, 1529, 1591, 1597, 1611, 1621, 1646, 1664, 1676, 1743, 3014, 3016, 3022, 3037, 3059, 3082, 3090, 3100, 3103, 3110, 3142, 3176, 3189, 3193, 3195, 3527, 3574, 3680, 3708
Zero-point energy: 219.1 kcal/mol
Entropy at 298.15 K (vibrations below 60 cm^-1 counted as 60): 635.5 J/(mol K)
Rotational constants (GHz): 0.526, 0.110, 0.099

CO[C@H]1CCCc2c(/C=N\c3ccc(N)cc3C(N)=O)ncnc21, C17H19N5O2

43
CO[C@H]1CCCc2c(/C=N\c3ccc(N)cc3C(N)=O)ncnc21 C17H19N5O2
H -3.49 2.53 -1.73
O -2.88 0.69 2.84
H 0.68 -0.65 0.48
C -1.74 1.25 2.19
H -3.81 2.51 3.17
H 1.83 -4.63 -1.87
C -1.27 0.03 0.01
N -2.65 1.99 0.07
H 4.22 -1.09 -0.50
C -0.55 -0.93 2.22
H -0.49 -1.94 0.29
H -1.68 2.32 2.41
H 0.25 -1.51 2.68
C 3.39 -0.57 -0.96
C 3.38 0.82 -1.06
H 0.38 1.01 2.39
C -1.88 1.09 0.69
N -2.38 0.82 -1.98
C 2.52 -2.83 -1.26
N 0.14 -1.47 -2.52
H 0.39 1.16 -2.63
C -0.54 0.50 2.72
C -0.36 -0.94 0.70
H 0.96 -3.26 -2.54
N 1.68 -3.64 -1.94
H -1.85 -1.68 -2.76
H 5.04 1.12 0.07
O 3.41 -3.27 -0.55
H -0.57 0.54 3.81
C 2.29 1.44 -1.67
N 4.47 1.57 -0.63
C -1.07 -1.13 -2.26
C 2.34 -1.35 -1.45
C 1.22 -0.71 -2.02
H 2.27 2.51 -1.80
H -4.77 1.04 3.44
C -2.86 1.81 -1.23
H -4.44 1.60 1.78
C -1.56 -0.04 -1.36
C 1.23 0.68 -2.14
H -1.49 -1.40 2.49
H 4.26 2.52 -0.38
C -4.03 1.51 2.79

Frequencies (harmonic, cm-1): 21, 26, 35, 48, 51, 76, 91, 116, 124, 156, 177, 214, 218, 226, 233, 259, 302, 312, 342, 350, 363, 370, 382, 393, 404, 433, 442, 466, 482, 505, 526, 528, 560, 597, 614, 622, 628, 648, 675, 692, 728, 744, 761, 796, 806, 822, 847, 858, 866, 899, 918, 924, 935, 940, 946, 968, 984, 1017, 1049, 1085, 1090, 1112, 1112, 1139, 1144, 1158, 1169, 1181, 1188, 1195, 1213, 1230, 1240, 1263, 1273, 1288, 1304, 1318, 1338, 1361, 1371, 1379, 1384, 1386, 1393, 1402, 1419, 1470, 1479, 1481, 1482, 1486, 1497, 1504, 1518, 1527, 1593, 1599, 1617, 1620, 1652, 1670, 1683, 1740, 3015, 3019, 3028, 3035, 3058, 3079, 3091, 3104, 3109, 3126, 3141, 3176, 3188, 3192, 3196, 3523, 3573, 3679, 3707
Zero-point energy: 219.2 kcal/mol
Entropy at 298.15 K (vibrations below 60 cm^-1 counted as 60): 632.6 J/(mol K)
Rotational constants (GHz): 0.382, 0.162, 0.158

C=CCCS(=O)(=O)O, C4H8O3S

16
C=CCCS(=O)(=O)O C4H8O3S
H -0.59 -2.02 1.16
H 1.49 2.59 -0.85
C 0.88 1.04 0.45
H -1.24 -0.43 1.56
C 1.46 1.53 -0.65
S -1.42 -0.97 -0.70
O -1.73 0.57 -0.92
H 0.41 1.73 1.15
C 0.82 -0.41 0.80
O -2.69 -1.59 -0.55
O -0.49 -1.39 -1.69
H 1.94 0.87 -1.36
H -0.90 1.02 -1.14
H 1.40 -0.99 0.08
H 1.27 -0.56 1.78
C -0.60 -0.97 0.87

Frequencies (harmonic, cm-1): 65, 111, 154, 216, 255, 335, 382, 418, 446, 480, 509, 556, 663, 736, 832, 865, 937, 960, 961, 1032, 1050, 1101, 1202, 1209, 1228, 1249, 1325, 1344, 1363, 1440, 1456, 1463, 1489, 1688, 3047, 3075, 3109, 3137, 3142, 3151, 3240, 3684
Zero-point energy: 78.8 kcal/mol
Entropy at 298.15 K (vibrations below 60 cm^-1 counted as 60): 379.6 J/(mol K)
Rotational constants (GHz): 3.257, 1.292, 1.185

C#CCOc1cccc(C(C)(C)C)c1, C13H16O

30
C#CCOc1cccc(C(C)(C)C)c1 C13H16O
C -0.01 -0.53 0.61
O -0.44 -2.36 2.15
H 0.41 0.93 -3.14
H -1.30 2.60 0.79
C -1.49 -0.31 2.50
C -0.07 0.56 -2.23
C -1.72 1.01 2.15
C 0.51 -3.15 1.46
H 0.67 -4.02 2.10
C -0.29 -3.96 -0.95
H 0.63 -1.13 -0.01
H 2.24 0.17 -0.79
H 0.60 3.17 -2.15
H 1.46 -2.61 1.38
C -0.62 -1.07 1.72
H -1.15 0.66 -2.34
H -2.38 1.61 2.76
C 1.94 1.21 -0.90
C 0.10 2.83 -1.24
C 0.42 1.35 -1.01
C 0.07 -3.59 0.14
H -0.97 2.99 -1.37
H 2.32 1.76 -0.03
C -0.25 0.81 0.24
H 2.42 1.61 -1.79
C -1.10 1.57 1.03
H -0.61 -4.29 -1.91
H 0.44 3.45 -0.41
H -1.96 -0.76 3.37
H 0.15 -0.50 -2.13

Frequencies (harmonic, cm-1): 32, 54, 61, 122, 155, 177, 232, 252, 261, 278, 319, 323, 330, 343, 354, 390, 405, 462, 474, 534, 546, 625, 635, 644, 681, 697, 714, 799, 823, 874, 904, 912, 941, 946, 957, 963, 988, 1015, 1044, 1051, 1054, 1085, 1105, 1148, 1189, 1245, 1246, 1254, 1301, 1309, 1333, 1362, 1399, 1400, 1403, 1430, 1468, 1487, 1490, 1495, 1499, 1510, 1513, 1525, 1534, 1640, 1652, 2177, 3026, 3029, 3033, 3037, 3101, 3103, 3110, 3110, 3113, 3115, 3118, 3186, 3210, 3215, 3220, 3462
Zero-point energy: 159.8 kcal/mol
Entropy at 298.15 K (vibrations below 60 cm^-1 counted as 60): 488.7 J/(mol K)
Rotational constants (GHz): 0.952, 0.517, 0.382